Distorted molecules: computed positions (Å) and forces (eV/Å, ±0.009); atoms in the order of the SMILES, hydrogens last

# C=CCC/C(=N/C)P(C)C

Energy above the relaxed shape: 0.14 eV

Positions:
C1 1.63 -3.07 2.56
C2 1.84 -2.13 1.64
C3 1.11 -0.83 1.57
C4 0.30 -0.72 0.28
C5 -0.44 0.58 0.11
N6 -0.26 1.49 0.99
C7 -0.96 2.76 0.89
P8 -1.58 0.78 -1.34
C9 -0.53 1.89 -2.37
C10 -1.33 -0.78 -2.26
H11 2.18 -4.00 2.57
H12 0.90 -2.92 3.35
H13 2.59 -2.31 0.87
H14 1.81 0.01 1.61
H15 0.45 -0.72 2.43
H16 0.97 -0.86 -0.58
H17 -0.41 -1.55 0.23
H18 -0.32 3.45 0.53
H19 -1.25 3.07 1.88
H20 -1.85 2.73 0.25
H21 -0.98 1.99 -3.35
H22 -0.47 2.88 -1.92
H23 0.48 1.49 -2.48
H24 -1.85 -0.67 -3.22
H25 -1.79 -1.61 -1.74
H26 -0.29 -1.01 -2.46

Forces:
C1 0.00 -0.01 0.01
C2 0.00 0.00 0.01
C3 -0.01 0.01 -0.01
C4 0.02 -0.02 0.01
C5 0.01 0.02 0.03
N6 -0.04 -0.08 0.00
C7 -2.16 -2.32 1.25
P8 -0.01 0.01 0.01
C9 -0.01 0.00 0.03
C10 0.02 -0.03 -0.02
H11 0.00 0.00 0.00
H12 0.00 0.00 0.00
H13 0.00 0.00 -0.01
H14 0.00 0.01 0.00
H15 0.00 0.00 0.01
H16 0.00 -0.01 -0.01
H17 0.00 0.00 0.00
H18 2.30 2.49 -1.31
H19 -0.06 -0.05 0.02
H20 -0.06 -0.04 0.01
H21 -0.01 0.00 -0.02
H22 0.00 -0.01 0.00
H23 0.01 0.00 0.00
H24 0.00 0.00 0.01
H25 0.00 0.01 -0.01
H26 -0.02 0.01 0.00

Bond to hydrogen, length, relaxed length, force on H away from its neighbour:
C1–H11 1.08 1.08 0.00
C1–H12 1.09 1.09 0.00
C2–H13 1.09 1.09 0.01
C3–H14 1.09 1.09 0.01
C3–H15 1.09 1.09 0.01
C4–H16 1.10 1.10 0.01
C4–H17 1.09 1.09 0.00
C7–H18 1.01 1.09 3.63
C7–H19 1.08 1.08 0.02
C7–H20 1.10 1.10 0.04
C9–H21 1.08 1.08 0.02
C9–H22 1.09 1.09 -0.01
C9–H23 1.09 1.09 0.01
C10–H24 1.10 1.10 -0.01
C10–H25 1.08 1.08 -0.01
C10–H26 1.08 1.08 -0.02

# CS(=O)(=O)C/C(O)=C/c1ccncc1

Energy above the relaxed shape: 2.60 eV

Positions:
C1 -2.58 1.13 1.59
S2 -1.36 2.21 2.14
O3 -1.56 2.55 3.48
O4 -1.23 3.22 1.12
C5 0.20 1.27 1.99
C6 0.49 0.76 0.74
O7 0.56 1.75 -0.27
C8 0.66 -0.47 0.38
C9 0.93 -1.13 -1.01
C10 1.09 -0.54 -2.14
C11 1.36 -1.34 -3.30
N12 1.37 -2.50 -3.34
C13 1.30 -3.18 -2.19
C14 1.03 -2.61 -0.99
H15 -2.74 0.29 2.34
H16 -3.55 1.70 1.61
H17 -2.45 0.77 0.61
H18 0.92 1.96 2.32
H19 0.09 0.39 2.77
H20 0.17 2.54 -0.03
H21 0.47 -1.17 1.19
H22 0.98 0.53 -2.17
H23 1.57 -0.75 -4.29
H24 1.33 -4.30 -2.20
H25 0.89 -3.20 -0.03

Forces:
C1 -2.73 -1.09 2.02
S2 2.02 -0.57 -3.20
O3 -0.46 0.62 2.44
O4 -0.32 0.59 0.22
C5 -2.70 -1.80 5.60
C6 0.11 3.07 -5.27
O7 1.73 -3.37 -0.57
C8 0.07 -4.03 -1.72
C9 -0.85 -2.93 6.45
C10 0.51 2.24 -3.21
C11 -0.11 13.86 -1.87
N12 1.16 -12.06 -0.97
C13 -1.12 -2.72 1.44
C14 -0.01 1.53 1.03
H15 0.52 0.98 -0.99
H16 0.96 -0.22 -0.03
H17 0.55 -0.28 -0.90
H18 1.03 1.05 0.64
H19 0.40 1.82 -1.35
H20 -1.32 2.24 1.15
H21 0.39 -0.16 -0.27
H22 0.26 0.17 -0.46
H23 -0.57 -0.92 1.65
H24 0.17 1.18 -0.47
H25 0.30 0.80 -1.36

Bond to hydrogen, length, relaxed length, force on H away from its neighbour:
C1–H15 1.14 1.08 -1.45
C1–H16 1.13 1.09 -0.94
C1–H17 1.05 1.08 1.00
C5–H18 1.05 1.10 1.60
C5–H19 1.18 1.09 -2.28
O7–H20 0.91 0.96 2.80
C8–H21 1.09 1.09 -0.17
C10–H22 1.08 1.07 0.16
C11–H23 1.17 1.09 -1.96
C13–H24 1.12 1.08 -1.17
C14–H25 1.14 1.09 -1.60